# Heats of reaction, calculated (isolated molecules, 298.15 K, ±0.03 eV)

reaction	ΔH (eV)	ΔG (eV)
COC(=O)C(N)N(C)C + C ⇌ CN(C)CN + COC(C)=O	0.124	-0.010
COC(=O)C(N)N(C)C + O ⇌ CN(C)C(N)C(=O)O + CO	0.225	0.172
COC(=O)C(N)OC + C ⇌ COC(C)=O + COCN	0.064	-0.060
COC(=O)C(N)OC + ClCl ⇌ COC(=O)C(N)(Cl)OC + Cl	-1.393	-1.352
COC(=O)C(N)S + ClCl ⇌ COC(=O)C(N)(S)Cl + Cl	-1.211	-1.174
COC(=O)C(N)S + O ⇌ CO + NC(S)C(=O)O	0.238	0.189
COC(=O)C(N)[N+](=O)[O-] + 3 [H][H] ⇌ COC(=O)C(N)N + 2 O	-4.619	-4.472
COC(=O)C(N)[N+](=O)[O-] + ClCl ⇌ NC(C(=O)OCCl)[N+](=O)[O-] + Cl	-1.148	-1.123